# Enthalpies of isomers of C9H11F3N6O4S, calculated (isolated molecules, 298.15 K, from a machine-learned potential, ±1.4 kJ/mol)

isomer: ΔH relative to the lowest isomer listed (kJ/mol)
NCc1nc(CN[C@H]2C[C@]([N+](=O)[O-])(C(F)(F)F)[C@H]2[N+](=O)[O-])ns1: 0.0
NCc1nc(CN[C@H]2C[C@]([N+](=O)[O-])(C(F)(F)F)[C@@H]2[N+](=O)[O-])ns1: 0.9
NCc1nc(CN[C@H]2C[C@@]([N+](=O)[O-])(C(F)(F)F)[C@@H]2[N+](=O)[O-])ns1: 10.8
NCc1nc(CN[C@H]2C[C@@]([N+](=O)[O-])(C(F)(F)F)[C@H]2[N+](=O)[O-])ns1: 23.8